Computed positions (Å) and forces (eV/Å, ±0.009), distorted molecules. Atoms in the order of the SMILES, hydrogens last

O=P(O)(O)O[P@](=O)(O)OCOC(F)(F)F

Energy above the relaxed shape: 0.95 eV

atom,x (Å),y (Å),z (Å),Fx (eV/Å),Fy (eV/Å),Fz (eV/Å)
O1,-1.22,-2.41,-2.20,-0.91,1.85,1.25
P2,-1.73,-1.14,-1.57,1.33,0.42,-2.32
O3,-3.24,-0.98,-1.26,-0.03,0.21,0.04
O4,-1.48,0.23,-2.35,-7.05,-2.67,0.52
O5,-1.01,-0.81,-0.20,1.77,-0.65,0.92
P6,0.64,-0.90,-0.26,-0.95,-1.55,1.12
O7,1.14,-0.03,-1.30,0.35,0.38,-0.33
O8,0.96,-2.46,-0.33,-1.13,0.60,-1.18
O9,1.10,-0.59,1.23,-0.51,-1.03,-1.32
C10,1.87,0.53,1.50,0.26,-0.45,3.65
O11,1.09,1.31,2.44,0.25,1.49,-2.20
C12,0.39,2.31,1.75,0.33,0.18,3.38
F13,-0.43,1.80,0.90,-1.09,-0.23,-0.74
F14,1.17,3.16,1.10,0.10,-0.03,0.27
F15,-0.29,3.01,2.73,0.83,-0.90,-1.73
H16,-3.65,-1.83,-1.24,-0.66,-0.76,0.06
H17,-0.63,0.39,-2.39,6.82,1.47,-0.46
H18,0.42,-2.85,-1.09,0.71,0.58,1.07
H19,2.74,0.21,2.15,-0.81,0.32,-1.20
H20,2.12,1.04,0.61,0.38,0.77,-0.78

Bond to hydrogen, length, relaxed length, force on H away from its neighbour:
O3–H16 0.94 0.97 0.97
O4–H17 0.87 0.97 6.99
O8–H18 1.01 0.98 -1.41
C10–H19 1.13 1.09 -1.40
C10–H20 1.06 1.09 1.12

N[C@H]1CC[C@H](c2ccc([N+](=O)[O-])cc2)C1

Energy above the relaxed shape: 1.83 eV

atom,x (Å),y (Å),z (Å),Fx (eV/Å),Fy (eV/Å),Fz (eV/Å)
N1,-3.43,1.60,0.45,0.03,-0.02,-0.02
C2,-2.56,1.35,-0.70,-0.04,0.03,0.01
C3,-1.42,2.37,-0.70,-0.01,0.00,0.00
C4,-0.50,1.90,0.43,0.02,-0.01,-0.02
C5,-0.73,0.37,0.57,-0.02,0.01,0.01
C6,0.51,-0.46,0.41,-0.03,0.02,0.00
C7,1.33,-0.30,-0.71,0.03,0.00,-0.02
C8,2.46,-1.08,-0.89,0.05,0.06,-0.14
C9,2.77,-2.03,0.07,0.54,-0.81,0.50
N10,3.97,-2.86,-0.11,1.31,-2.67,2.19
O11,4.65,-2.66,-1.11,-0.66,-0.84,1.84
O12,4.29,-3.95,1.00,-1.27,4.30,-4.41
C13,1.99,-2.22,1.20,-0.11,0.01,0.11
C14,0.86,-1.42,1.36,0.07,-0.05,-0.01
C15,-1.81,0.04,-0.48,0.02,-0.01,0.00
H16,-4.16,0.90,0.49,0.00,-0.01,0.00
H17,-3.88,2.50,0.36,-0.01,0.01,0.00
H18,-3.10,1.35,-1.65,0.01,0.00,0.01
H19,-1.78,3.39,-0.56,0.00,0.00,0.00
H20,-0.91,2.33,-1.66,0.00,0.00,0.00
H21,-0.76,2.40,1.36,0.00,0.00,0.01
H22,0.55,2.13,0.22,0.00,0.01,0.00
H23,-1.14,0.18,1.56,0.01,0.00,-0.02
H24,1.08,0.44,-1.46,0.02,-0.02,0.01
H25,3.10,-0.97,-1.75,-0.02,0.03,-0.03
H26,2.27,-2.96,1.92,0.07,-0.03,-0.03
H27,0.24,-1.56,2.23,0.00,0.00,0.01
H28,-1.33,-0.26,-1.42,0.00,0.00,-0.01
H29,-2.46,-0.77,-0.17,0.00,-0.01,0.00

Bond to hydrogen, length, relaxed length, force on H away from its neighbour:
N1–H16 1.01 1.01 0.01
N1–H17 1.01 1.01 0.01
C2–H18 1.09 1.09 -0.01
C3–H19 1.09 1.09 0.00
C3–H20 1.09 1.09 0.00
C4–H21 1.09 1.09 0.01
C4–H22 1.10 1.10 0.00
C5–H23 1.09 1.09 -0.02
C7–H24 1.08 1.08 -0.03
C8–H25 1.08 1.08 0.02
C13–H26 1.07 1.07 0.02
C14–H27 1.08 1.08 0.01
C15–H28 1.10 1.10 0.01
C15–H29 1.08 1.08 0.01

[SiH3]C/C=C/[C@H]1CO1

Energy above the relaxed shape: 0.14 eV

atom,x (Å),y (Å),z (Å),Fx (eV/Å),Fy (eV/Å),Fz (eV/Å)
Si1,0.81,-0.15,-2.79,0.07,-0.02,0.04
C2,0.02,1.08,-1.60,2.35,-1.79,1.73
C3,-0.61,0.38,-0.45,0.08,-0.03,0.08
C4,-0.12,0.36,0.80,-0.03,-0.02,-0.01
C5,-0.76,-0.39,1.89,0.01,0.02,0.01
C6,0.01,-0.89,3.03,0.00,0.00,0.01
O7,-0.81,0.27,3.17,0.00,-0.01,-0.01
H8,1.93,-0.83,-2.11,0.00,-0.01,-0.01
H9,-0.19,-1.16,-3.19,-0.01,0.00,-0.01
H10,1.31,0.54,-3.99,-0.01,0.00,0.00
H11,0.79,1.77,-1.26,0.05,-0.05,0.03
H12,-0.66,1.61,-2.11,-2.48,1.92,-1.85
H13,-1.53,-0.17,-0.65,-0.02,0.00,-0.01
H14,0.78,0.90,1.05,0.00,0.00,-0.01
H15,-1.68,-0.91,1.64,-0.01,0.00,0.00
H16,1.08,-0.70,3.06,0.00,0.00,0.00
H17,-0.33,-1.76,3.57,0.00,0.00,0.00

Bond to hydrogen, length, relaxed length, force on H away from its neighbour:
Si1–H8 1.48 1.48 0.00
Si1–H9 1.48 1.48 0.01
Si1–H10 1.47 1.47 0.00
C2–H11 1.09 1.09 0.01
C2–H12 1.00 1.09 3.64
C3–H13 1.09 1.09 0.02
C4–H14 1.08 1.08 0.00
C5–H15 1.09 1.09 0.01
C6–H16 1.09 1.09 0.00
C6–H17 1.08 1.08 0.00

SCO[SiH2]Cc1ccccc1

Energy above the relaxed shape: 4.96 eV

atom,x (Å),y (Å),z (Å),Fx (eV/Å),Fy (eV/Å),Fz (eV/Å)
S1,1.71,1.69,0.15,-0.25,0.22,-3.80
C2,1.15,2.15,1.68,-9.09,-4.81,-3.90
O3,0.39,0.88,2.20,0.21,3.71,0.14
Si4,0.78,-0.68,2.12,0.19,2.53,5.76
C5,-0.29,-1.55,1.13,-6.98,2.12,0.50
C6,-0.54,-0.89,-0.18,-1.49,-1.29,-0.40
C7,-1.70,-0.03,-0.42,10.84,-3.94,-8.85
C8,-1.61,0.45,-1.78,-4.57,2.23,3.91
C9,-0.74,0.14,-2.73,2.27,-1.79,-2.56
C10,0.24,-0.87,-2.51,-1.12,1.70,0.42
C11,0.33,-1.35,-1.19,-5.31,5.81,-2.85
H12,0.49,1.77,-0.59,1.60,-0.13,1.07
H13,1.90,2.31,2.18,7.12,1.83,5.74
H14,0.39,2.91,1.60,-0.11,0.37,0.53
H15,0.67,-1.08,3.66,0.00,-0.12,-1.55
H16,2.09,-0.77,1.84,3.28,-0.61,-1.03
H17,-1.37,-1.52,1.79,2.76,0.08,-1.58
H18,-0.02,-2.49,1.30,0.94,-4.12,-0.73
H19,-2.30,0.18,0.25,-6.12,2.31,6.38
H20,-2.41,1.19,-1.97,0.55,-0.36,-0.43
H21,-0.83,0.54,-3.75,-0.06,0.11,0.58
H22,0.83,-1.12,-3.39,0.10,-0.44,0.83
H23,1.00,-2.01,-1.14,5.25,-5.40,1.82

Bond to hydrogen, length, relaxed length, force on H away from its neighbour:
S1–H12 1.43 1.34 -1.93
C2–H13 0.92 1.09 9.29
C2–H14 1.08 1.09 0.30
Si4–H15 1.59 1.48 -1.47
Si4–H16 1.34 1.47 3.46
C5–H17 1.27 1.09 -3.18
C5–H18 0.99 1.09 4.03
C7–H19 0.92 1.08 9.13
C8–H20 1.11 1.08 -0.56
C9–H21 1.10 1.08 -0.49
C10–H22 1.09 1.08 -0.52
C11–H23 0.94 1.09 7.62

CO[C@H](C#N)COC(C)=O

Energy above the relaxed shape: 0.71 eV

atom,x (Å),y (Å),z (Å),Fx (eV/Å),Fy (eV/Å),Fz (eV/Å)
C1,-0.58,1.58,2.64,-1.79,0.16,5.28
O2,0.40,1.33,1.76,1.99,-0.42,-1.49
C3,0.10,0.33,0.82,-4.28,0.41,2.36
C4,-0.10,-0.98,1.53,0.76,0.62,-0.76
N5,-0.15,-2.01,2.04,-0.21,-0.35,0.26
C6,1.12,0.31,-0.20,1.03,0.36,-1.27
O7,0.87,-0.72,-1.13,0.04,-0.61,-0.92
C8,-0.07,-0.48,-2.11,0.53,1.26,1.59
C9,-0.17,-1.63,-3.04,0.06,0.71,0.76
O10,-0.69,0.57,-2.08,0.09,-0.86,-0.69
H11,-1.55,1.91,2.26,0.34,-0.19,-0.41
H12,-0.22,2.37,3.39,-0.35,-0.84,-1.37
H13,-0.81,0.69,3.43,0.49,1.34,-2.01
H14,-0.92,0.61,0.42,0.99,-0.52,-0.13
H15,1.15,1.29,-0.67,-0.03,-0.06,-0.16
H16,2.05,0.13,0.29,0.69,-0.31,-0.13
H17,-0.93,-1.39,-3.75,-0.49,-0.18,-0.59
H18,0.79,-1.79,-3.50,0.39,-0.08,-0.32
H19,-0.39,-2.49,-2.44,-0.23,-0.44,0.00

Bond to hydrogen, length, relaxed length, force on H away from its neighbour:
C1–H11 1.09 1.09 -0.22
C1–H12 1.15 1.08 -1.58
C1–H13 1.21 1.10 -2.39
C3–H14 1.13 1.09 -0.98
C6–H15 1.09 1.09 0.01
C6–H16 1.07 1.09 0.59
C9–H17 1.07 1.08 0.70
C9–H18 1.08 1.09 0.50
C9–H19 1.07 1.09 0.40

NC(=O)[C@H]1CC[C@@H]1[N+](=O)[O-]

Energy above the relaxed shape: 0.15 eV

atom,x (Å),y (Å),z (Å),Fx (eV/Å),Fy (eV/Å),Fz (eV/Å)
N1,0.61,-2.26,0.92,0.00,0.01,-0.03
C2,-0.51,-1.49,0.90,-0.01,0.04,0.08
O3,-1.45,-1.63,1.66,0.01,-0.02,0.00
C4,-0.49,-0.41,-0.17,-0.27,1.45,3.19
C5,-1.59,0.67,-0.12,0.02,0.01,0.04
C6,-0.53,1.73,-0.48,0.00,-0.01,0.04
C7,0.53,0.73,-0.02,0.00,0.05,0.06
N8,1.78,0.61,-0.82,-0.02,0.01,0.00
O9,2.21,1.62,-1.36,0.00,0.00,0.00
O10,2.31,-0.49,-0.88,0.00,-0.03,0.00
H11,1.39,-2.03,0.33,0.00,0.00,0.01
H12,0.69,-2.95,1.64,0.00,-0.02,0.01
H13,-0.41,-0.83,-1.08,0.29,-1.52,-3.34
H14,-1.97,0.77,0.89,-0.01,0.01,0.00
H15,-2.42,0.55,-0.81,0.00,-0.01,-0.01
H16,-0.55,2.69,0.03,0.00,0.00,0.00
H17,-0.45,1.89,-1.56,0.00,0.01,-0.02
H18,0.86,0.87,1.01,0.00,0.01,-0.01

Bond to hydrogen, length, relaxed length, force on H away from its neighbour:
N1–H11 1.00 1.00 -0.01
N1–H12 1.00 1.00 0.02
C4–H13 1.01 1.09 3.68
C5–H14 1.08 1.08 0.00
C5–H15 1.09 1.09 0.01
C6–H16 1.09 1.09 0.00
C6–H17 1.09 1.09 0.02
C7–H18 1.09 1.09 -0.01